Bonds broken and formed, calculated (gas phase, 298.15 K, bond dissociation enthalpies in kJ/mol, ±2 kJ/mol)

CNCc1nnc(S)[nH]1 + hydrogen chloride (Cl) → Sc1nnc(CNCCl)[nH]1 + hydrogen ([H][H]); broken C-H in CNCc1nnc(S)[nH]1 393.9, Cl-H in hydrogen chloride (Cl) 431.1; formed C-Cl in Sc1nnc(CNCCl)[nH]1 344.5, H-H in hydrogen ([H][H]) 435.4; ΔH 825.0 - 779.9 = 45.1 kJ/mol